## Isomers, calculated (isolated molecules, 298.15 K)

### C8H6N2O3 (±2 kJ/mol)

isomer: relative enthalpy (kJ/mol)
- C#C[C@H](O)OC(=O)c1ccncn1: 81.3
- COC(=O)c1cccc2onnc12: 24.0
- N#Cc1cc(NO)ccc1C(=O)O: 3.1
- CC(=O)c1cccn1C(=O)OC#N: 0.0

### C9H11NS (±0.9 kJ/mol)

- CC/N=C\C=C/c1cccs1: 29.9
- CC/N=C\C=C\c1cccs1: 15.0
- CC/N=C/C=C\c1cccs1: 14.8
- CC/N=C/C=C/c1cccs1: 0.0

### C5H7NO3 (±1.7 kJ/mol)

- O=C[C@H]1CC(=O)N(O)C1: 276.9
- N[C@H]1C[C@@H](C=O)OC1=O: 151.0
- N[C@H]1C[C@@H](C=O)C(=O)O1: 116.7
- NC(=O)[C@H]1CCC(=O)O1: 41.1
- O=C1C[C@H](C(=O)O)CN1: 32.2
- O=C(O)N1CCCC1=O: 0.0

### C8H14O2 (±0.8 kJ/mol)

- C/C(O)=C\C(=O)CC(C)C: 42.5
- C/C(O)=C/C(=O)CC(C)C: 0.0

### C10H22N2O (±2 kJ/mol)

- CO/C(CC(C)(C)C)=N/CN(C)C: 70.4
- CN(C)CC(=O)N(C)CC(C)(C)C: 8.3
- CN(C)CN(C)C(=O)CC(C)(C)C: 0.0

### C8H17NO2S (±0.9 kJ/mol)

- CS(=O)(=O)[C@@H]1CC[C@H](CN)CC1: 5.4
- CS(=O)(=O)[C@@H]1CC[C@@H](CN)CC1: 0.0